# Computed vibrations (gas phase, harmonic)

## C=C[C@H](CC(=O)O)O/C=C/CC#N, C9H11NO3

Vibrational wavenumbers, cm⁻¹: 56, 56, 80, 83, 90, 100, 121, 173, 212, 248, 297, 325, 347, 362, 407, 442, 490, 545, 575, 614, 648, 695, 735, 834, 892, 908, 915, 928, 951, 955, 962, 1015, 1053, 1079, 1095, 1152, 1194, 1212, 1236, 1246, 1281, 1290, 1316, 1334, 1350, 1358, 1391, 1425, 1468, 1471, 1473, 1701, 1729, 1797, 2291, 3044, 3067, 3070, 3118, 3133, 3140, 3147, 3168, 3200, 3242, 3684
Zero-point energy: 5.146 eV
Entropy at 298.15 K (vibrations below 60 cm^-1 counted as 60): 491.8 J/(mol K)
Rotational constants (GHz): 1.476, 0.498, 0.412

## C=C/C=C(\OC(F)(F)F)C(=O)CF, C7H6F4O2

Vibrational wavenumbers, cm⁻¹: 36, 52, 80, 85, 112, 127, 179, 195, 223, 291, 334, 356, 380, 435, 461, 520, 591, 610, 640, 666, 723, 750, 845, 913, 940, 950, 961, 1017, 1027, 1045, 1138, 1203, 1215, 1235, 1255, 1287, 1304, 1322, 1339, 1426, 1460, 1485, 1644, 1687, 1778, 3059, 3116, 3154, 3183, 3204, 3252
Zero-point energy: 3.427 eV
Entropy at 298.15 K (vibrations below 60 cm^-1 counted as 60): 473.5 J/(mol K)
Rotational constants (GHz): 0.904, 0.633, 0.411